Interaction energies, computed (isolated molecules, molecules kept rigid in the shapes that they have in contact, zero with the same shapes far apart, ±0.4 kJ/mol)

**C=CCN=C=N and thiophene, c1ccsc1, C···S**

distance (Å): interaction energy (kJ/mol)
3.13: -14
3.33: -22
3.53: -24
3.73: -22
3.93: -20
4.23: -16
4.53: -12
5.03: -8
5.53: -5
6.53: -2
7.53: -1
9.53: 0

**fluoroform, FC(F)F and fluoroform, FC(F)F, F···C**

2.67: -2
2.87: -8
3.07: -10
3.27: -9
3.47: -8
3.77: -6
4.07: -4
4.57: -3
5.07: -2
6.07: -1
7.07: 0
9.07: 0

**bromide, [Br-] and chloroform, ClC(Cl)Cl, Br···H**

1.89: -44
2.09: -62
2.29: -66
2.49: -64
2.69: -58
2.99: -49
3.29: -40
3.79: -29
4.29: -22
5.29: -13
6.29: -8
8.29: -5

**acetylene, C#C and toluene, Cc1ccccc1, C···C**

3.06: -7
3.26: -12
3.46: -13
3.66: -13
3.86: -11
4.16: -9
4.46: -7
4.96: -4
5.46: -3
6.46: -1
7.46: 0
9.46: 0

**C[S@@](=O)CCF and methanol, CO, O···H**

1.46: -11
1.66: -30
1.86: -34
2.06: -32
2.26: -28
2.56: -21
2.86: -15
3.36: -9
3.86: -5
4.86: -2
5.86: -1
7.86: 0

**ethylene oxide, C1CO1 and sulfur dioxide, O=S=O, O···S**

2.20: -12
2.40: -27
2.60: -30
2.80: -28
3.00: -25
3.30: -19
3.60: -14
4.10: -8
4.60: -5
5.60: -2
6.60: -1
8.60: 0